# Computed geometry (gas phase, Å, at the energy minimum)

28
C10H16OS
C 1.5575 0.8057 -1.4516
S -0.8910 2.1777 -0.8619
C -2.4175 0.2195 0.4449
C 1.2323 -1.2195 -0.1391
H 0.7413 -1.4140 2.5454
C -2.4477 1.2613 -0.6702
H -2.2987 0.7352 1.3987
C -1.3244 -0.8456 0.2916
H 2.0934 1.4142 -0.7221
H 1.7162 1.2378 -2.4375
H -3.2174 2.0057 -0.4736
H -1.3528 -1.5154 1.1549
C 0.0627 -0.2279 0.1425
H 0.8772 -2.2431 -0.2924
H 1.1295 1.3226 1.2485
O 2.0987 -1.1883 0.9938
H 2.0829 -0.2837 2.8167
H -0.3117 0.7524 2.0791
H -2.6760 0.7903 -1.6290
H 1.6610 -1.1910 -2.2602
H 3.0527 -0.8144 -1.2402
H -0.3980 0.1379 -1.9074
H -3.3913 -0.2750 0.4757
C 0.5196 0.4428 1.4502
H -1.5353 -1.4589 -0.5902
C 0.0867 0.6846 -1.0891
C 1.9816 -0.6671 -1.3577
C 1.3685 -0.6439 2.0801
SMILES: C1CS[C@H]2CC[C@H]3OCC[C@]32C1